## Electron affinities of radicals (computed, isolated molecules, 298.15 K, from a machine-learned potential, ±2 kJ/mol)

radical	anion	electron affinity (kJ/mol)
COc1cocc1C[NH]	COc1cocc1C[NH-]	98.6
COc1cocc1C[O]	COc1cocc1C[O-]	208.8
CN(C)c1cocc1[S]	CN(C)c1cocc1[S-]	209.6